## Electron affinities of radicals (computed, gas phase, 298.15 K, ±0.02 eV)

| radical | anion | electron affinity (eV) |
| --- | --- | --- |
| [NH]C(N)C(=O)OCCl | [NH-]C(N)C(=O)OCCl | 1.744 |
| N[C](N)C(=O)OCCl | N[C-](N)C(=O)OCCl | 1.165 |
| CN(C)C(C[O])CO | CN(C)C(C[O-])CO | 2.465 |
| [S]CSCCl | [S-]CSCCl | 2.660 |